## Molecules in contact (calculated, gas phase, best geometry found, against the relaxed molecules far apart, ±0.4 kJ/mol)

pair: energy gained on contact (kJ/mol) | closest contact
- CC[C@@H](Br)C#N with c1ccsc1 (thiophene): 24 | H···C 2.66 Å
- CC(=O)OCO with COC (dimethyl ether): 32 | H···O 1.79 Å
- O=[N+]([O-])CCO with S (hydrogen sulfide): 16 | O···H 2.23 Å
- C=C(C)CC=S with F (hydrogen fluoride): 32 | S···H 2.20 Å
- CNC (dimethylamine) with c1ccoc1 (furan): 15 | N···H 2.44 Å
- CC=C=CS with COC=O (methyl formate): 19 | H···O 2.33 Å